Distorted molecules: computed positions (Å) and forces (kJ/mol/Å, ±0.9); atoms in the order of the SMILES, hydrogens last

## FC(F)(F)c1ccc([C@H]2CCN2)cc1

Energy above the relaxed shape: 180.4 kJ/mol

atom  x (Å)   y (Å)   z (Å)   Fx (kJ/mol/Å)  Fy (kJ/mol/Å)  Fz (kJ/mol/Å)
F1    1.378   2.410   3.866   -40.2          -78.6          -42.1
C2    1.083   1.044   3.685   100.2          318.3          -252.7
F3    0.149   0.776   4.473   -353.5         -71.2          238.2
F4    2.126   0.453   4.141   239.8          -154.5         5.3
C5    0.714   0.785   2.234   162.3          -48.4          82.2
C6    -0.590  0.733   1.858   -43.8          30.3           -0.9
C7    -0.898  0.475   0.556   100.6          -179.6         -482.6
C8    0.177   0.151   -0.472  -109.2         222.8          711.3
C9    -0.158  -0.209  -1.797  163.1          -157.4         -212.8
C10   -0.518  -1.726  -2.083  153.9          63.2           -335.5
C11   -1.547  -1.125  -3.123  -87.4          -47.0          267.5
N12   -1.419  0.146   -2.320  -235.8         -66.4          -93.5
C13   1.502   0.231   0.112   -197.3         -205.8         -971.5
C14   1.748   0.491   1.317   39.7           175.7          755.4
H15   -1.385  0.901   2.541   -42.9          15.9           60.1
H16   -1.920  0.350   0.126   74.6           41.0           80.9
H17   0.677   0.119   -2.458  -14.5          -41.6          11.6
H18   -0.968  -2.247  -1.305  -77.6          -54.2          144.9
H19   0.243   -2.381  -2.595  -43.4          74.7           82.7
H20   -2.561  -1.630  -3.043  108.4          86.6           -52.4
H21   -1.161  -1.048  -4.121  9.6            -7.9           -48.7
H22   -1.519  0.974   -2.863  22.2           73.9           -13.1
H23   2.279   0.037   -0.659  -11.1          7.4            87.6
H24   2.711   0.482   1.771   82.3           3.0            -22.0

## O=C(OCO)OCS

Energy above the relaxed shape: 53.0 kJ/mol

atom  x (Å)   y (Å)   z (Å)   Fx (kJ/mol/Å)  Fy (kJ/mol/Å)  Fz (kJ/mol/Å)
O1    -0.716  0.531   0.310   -4.1           3.4            2.9
C2    0.131   -0.223  -0.110  2.0            -1.2           0.4
O3    0.357   -0.492  -1.388  -1.4           -1.9           -23.2
C4    -0.493  0.254   -2.284  110.8          -94.7          -314.2
O5    -1.812  -0.130  -2.198  21.5           -3.6           -15.2
O6    0.982   -0.923  0.633   -1.4           0.6            -2.1
C7    0.850   -0.709  2.042   -2.2           3.4            -0.1
S8    1.575   0.829   2.621   0.4            -1.0           0.0
H9    -0.053  -0.055  -3.467  -135.0         95.7           363.6
H10   -0.352  1.310   -2.065  5.7            -1.8           -15.3
H11   -2.154  0.227   -1.371  2.2            3.2            2.4
H12   -0.197  -0.758  2.323   0.7            -0.6           -0.2
H13   1.410   -1.516  2.498   1.3            -1.7           1.2
H14   0.547   1.602   2.258   -0.6           0.2            -0.4